Bond strengths of CC(C)CCC(C)CN (calculated, gas phase, 298.15 K, ±0.02 eV)

| bond | radicals formed | bond dissociation enthalpy (eV) |
| --- | --- | --- |
| C-H | [CH2]C(C)CCC(C)CN + [H] (hydrogen atom) | 4.417 |
| C-H | [CH2]C(CN)CCC(C)C + [H] (hydrogen atom) | 4.391 |
| N-H | CC(C)CCC(C)C[NH] + [H] (hydrogen atom) | 4.290 |
| C-H | CC(C)[CH]CC(C)CN + [H] (hydrogen atom) | 4.278 |
| C-H | CC(C)C[CH]C(C)CN + [H] (hydrogen atom) | 4.246 |
| C-H | C[C](CN)CCC(C)C + [H] (hydrogen atom) | 4.204 |
| C-H | C[C](C)CCC(C)CN + [H] (hydrogen atom) | 4.190 |
| C-H | CC(C)CCC(C)[CH]N + [H] (hydrogen atom) | 4.000 |
| C-C | CC(C)CC[CH]CN + [CH3] (methyl radical) | 3.832 |
| C-C | [CH3] (methyl radical) + C[CH]CCC(C)CN | 3.824 |
| C-C | [CH2]C(C)C + [CH2]C(C)CN | 3.822 |
| C-C | [CH2]CC(C)C + C[CH]CN | 3.789 |
| C-C | C[CH]C (isopropyl radical) + [CH2]CC(C)CN | 3.762 |
| C-N | [CH2]C(C)CCC(C)C + [NH2] (amino radical) | 3.704 |
| C-C | C[CH]CCC(C)C + [CH2]N | 3.475 |